Geometry and vibrations, calculated (gas phase, Å, at the energy minimum)

CC(=O)N(C=O)CC(C)(C)c1ncncc1N(C(C)=O)C(C)C, C16H24N4O3:

47
CC(=O)N(C=O)CC(C)(C)c1ncncc1N(C(C)=O)C(C)C C16H24N4O3
H 1.236 3.180 1.706
H -1.281 2.159 -4.384
C -1.440 1.126 -2.560
O -2.081 2.031 -2.052
H -0.031 0.909 -4.197
H 0.051 2.677 -1.030
C 1.125 -1.153 -2.333
N -1.209 0.342 1.885
H -2.031 -2.505 -1.947
C -1.411 0.042 -0.444
C -0.712 0.564 0.652
C -2.359 -0.299 2.014
H -3.272 -0.836 -1.020
H 1.561 -0.249 -2.755
C -2.658 -0.528 -0.183
C -0.950 -2.439 -1.839
H 0.158 2.174 2.679
H -0.688 -2.541 -0.787
C 0.844 -2.202 3.488
N -3.155 -0.718 1.032
C 0.556 1.423 0.661
C -1.077 1.156 -4.026
H -0.506 3.161 1.379
O 0.851 -1.943 1.125
H 1.972 -0.275 4.337
N -0.997 0.062 -1.812
O 2.675 1.439 3.541
C 2.131 0.364 3.465
H 1.736 2.760 -0.519
H -0.506 -3.275 -2.378
H 1.437 -1.257 -1.295
H -2.703 -0.477 3.026
C -0.394 -1.147 -2.424
C 0.347 2.552 1.680
H -0.677 -1.115 -3.473
C 1.116 -1.459 2.207
H 0.190 -1.622 4.136
H 2.629 1.276 1.195
H 0.359 -3.134 3.219
H 2.043 -0.110 0.257
C 0.892 2.088 -0.674
N 1.668 -0.183 2.282
H -1.689 0.453 -4.590
H 1.517 -2.008 -2.885
C 1.798 0.588 1.050
H 1.763 -2.422 4.029
H 1.172 1.372 -1.440

Frequencies (harmonic, cm-1): 37, 48, 51, 53, 75, 82, 96, 113, 118, 140, 144, 178, 183, 196, 203, 223, 233, 249, 258, 278, 280, 298, 306, 322, 324, 334, 360, 376, 391, 410, 417, 446, 470, 488, 516, 523, 543, 556, 587, 594, 618, 624, 631, 656, 684, 780, 811, 836, 869, 900, 917, 936, 949, 951, 960, 962, 973, 1003, 1008, 1022, 1022, 1044, 1056, 1061, 1093, 1097, 1125, 1143, 1160, 1178, 1200, 1215, 1218, 1224, 1240, 1270, 1309, 1320, 1356, 1364, 1371, 1385, 1394, 1395, 1404, 1407, 1415, 1422, 1426, 1428, 1453, 1458, 1465, 1472, 1483, 1486, 1488, 1493, 1498, 1498, 1502, 1506, 1510, 1514, 1522, 1532, 1579, 1617, 1722, 1730, 1784, 3042, 3046, 3048, 3051, 3053, 3056, 3074, 3094, 3100, 3116, 3119, 3124, 3126, 3126, 3132, 3138, 3144, 3164, 3166, 3167, 3171, 3174, 3174, 3179
Zero-point energy: 1037.3 kJ/mol
Entropy at 298.15 K (vibrations below 60 cm^-1 counted as 60): 669.7 J/(mol K)
Rotational constants (GHz): 0.412, 0.215, 0.202

C1CN[C@@]23OCN[C@@H]2CCO[C@@H]3C1, C9H16N2O2:

29
C1CN[C@@]23OCN[C@@H]2CCO[C@@H]3C1 C9H16N2O2
C 2.148 0.761 -1.012
N 1.511 -0.488 -0.576
C 0.592 2.102 0.452
H -0.016 2.465 -0.377
C -0.583 -1.581 0.123
C 0.116 -0.259 -0.197
H 0.073 -2.498 -1.538
H -2.638 -0.973 0.113
C -1.772 -0.281 1.929
H 2.653 1.647 0.882
H 3.191 0.543 -1.240
C -1.906 -1.329 0.839
H 0.530 2.829 1.261
H 0.658 0.394 1.739
H -0.680 -1.050 -3.003
H -2.194 -0.806 -2.097
C -1.119 -0.961 -2.011
H 2.010 -0.853 0.228
C 2.041 1.893 0.009
O -1.284 0.944 1.408
H 2.446 2.813 -0.416
H 0.059 -2.248 0.700
H -1.099 -0.632 2.724
N -0.815 -2.136 -1.214
H -2.284 -2.265 1.251
O -0.588 0.194 -1.333
H -2.739 -0.062 2.376
C 0.026 0.779 0.920
H 1.663 1.059 -1.941

Frequencies (harmonic, cm-1): 114, 130, 177, 210, 237, 276, 310, 340, 372, 406, 432, 459, 497, 540, 562, 627, 679, 751, 780, 822, 860, 868, 895, 906, 910, 928, 974, 979, 1007, 1017, 1048, 1066, 1081, 1100, 1114, 1136, 1153, 1156, 1187, 1193, 1207, 1218, 1233, 1254, 1263, 1294, 1314, 1331, 1349, 1350, 1377, 1382, 1387, 1397, 1402, 1417, 1421, 1472, 1482, 1491, 1491, 1493, 1506, 1510, 1547, 2921, 2970, 3017, 3057, 3057, 3060, 3060, 3072, 3078, 3106, 3108, 3109, 3111, 3113, 3489, 3526
Zero-point energy: 680.3 kJ/mol
Entropy at 298.15 K (vibrations below 60 cm^-1 counted as 60): 409.0 J/(mol K)
Rotational constants (GHz): 1.222, 0.887, 0.627

C1CN[C@@]23OCN[C@@H]2CCO[C@H]3C1, C9H16N2O2:

29
C1CN[C@@]23OCN[C@@H]2CCO[C@H]3C1 C9H16N2O2
H 3.043 0.522 -1.257
H 1.080 -0.059 -2.644
C -1.130 -1.073 2.003
H -0.892 -1.638 2.903
H 1.846 1.237 0.914
N 0.099 -0.423 1.551
H 0.191 3.259 0.884
O 0.293 -1.402 -1.293
C -0.178 2.661 0.037
C 1.415 -0.752 -1.865
H -0.895 -2.768 0.716
H -0.866 0.267 -1.579
H -0.860 3.264 -0.561
C -1.639 -1.994 0.910
H -2.559 -2.480 1.235
H -2.660 -0.439 -0.168
O -0.864 1.529 0.535
H 2.021 -1.530 -2.323
H 2.616 -0.741 -0.101
C 1.334 0.953 -0.020
H -2.215 -1.817 -1.178
H -1.908 -0.342 2.258
C -1.883 -1.184 -0.355
C -0.018 0.358 0.366
C 2.207 -0.013 -0.802
H 1.651 2.794 -0.886
H 0.498 0.143 2.287
N 0.904 2.121 -0.779
C -0.629 -0.453 -0.789

Frequencies (harmonic, cm-1): 91, 129, 146, 212, 215, 265, 275, 346, 372, 407, 436, 469, 495, 539, 576, 609, 655, 694, 745, 790, 852, 868, 874, 896, 918, 958, 963, 998, 1003, 1027, 1058, 1074, 1095, 1105, 1113, 1124, 1145, 1163, 1168, 1204, 1215, 1228, 1233, 1246, 1286, 1304, 1315, 1346, 1370, 1374, 1381, 1390, 1393, 1400, 1413, 1423, 1427, 1447, 1474, 1479, 1489, 1507, 1516, 1519, 1556, 2928, 2941, 2985, 3011, 3018, 3042, 3047, 3052, 3080, 3087, 3096, 3097, 3107, 3111, 3532, 3538
Zero-point energy: 678.7 kJ/mol
Entropy at 298.15 K (vibrations below 60 cm^-1 counted as 60): 414.4 J/(mol K)
Rotational constants (GHz): 1.201, 0.866, 0.662

CC(=O)OCSCc1cccs1, C8H10O2S2:

22
CC(=O)OCSCc1cccs1 C8H10O2S2
H -2.774 -0.886 -0.571
S -1.290 -0.659 -2.444
H 3.113 -0.096 1.697
H -0.616 1.325 2.679
H -3.220 0.428 -1.699
C -2.405 -0.060 -1.173
H 0.355 -2.288 -2.151
H 1.170 -1.785 1.116
H -1.223 2.535 1.509
H -0.639 -2.175 -0.699
C 0.954 -0.770 -0.770
H 0.284 1.678 1.188
C 2.554 -0.085 0.774
O -1.651 -0.608 1.331
H 3.476 1.630 -0.251
C -0.708 1.586 1.630
C -1.437 0.498 0.908
S 1.695 0.579 -1.540
O -1.814 0.921 -0.323
C 2.764 0.823 -0.225
C 1.511 -0.998 0.459
C -0.100 -1.592 -1.445

Frequencies (harmonic, cm-1): 40, 53, 72, 85, 103, 115, 154, 186, 268, 317, 336, 366, 474, 478, 567, 597, 601, 643, 654, 711, 740, 762, 782, 824, 841, 870, 888, 916, 977, 1020, 1059, 1062, 1071, 1097, 1173, 1207, 1243, 1261, 1292, 1303, 1362, 1391, 1410, 1452, 1466, 1476, 1479, 1485, 1572, 1798, 3052, 3057, 3092, 3109, 3138, 3162, 3180, 3210, 3224, 3252
Zero-point energy: 440.1 kJ/mol
Entropy at 298.15 K (vibrations below 60 cm^-1 counted as 60): 471.9 J/(mol K)
Rotational constants (GHz): 0.966, 0.689, 0.512

CCO[C@@H](C)C(C)(C)c1ccc(O[C@@H]2CCCS2)nc1/C=N/O, C17H26N2O3S:

49
CCO[C@@H](C)C(C)(C)c1ccc(O[C@@H]2CCCS2)nc1/C=N/O C17H26N2O3S
H -2.572 -1.644 -0.546
H -2.881 4.944 0.805
C -2.492 0.452 -0.337
C 1.242 -2.440 -1.490
H 2.581 -4.266 1.674
H -0.338 -3.453 2.797
H -3.401 4.685 -1.603
H -0.525 3.715 0.649
H -1.587 -3.330 1.570
H -1.857 -3.535 -0.529
N -0.324 1.412 -0.123
H 1.581 -3.471 -1.607
C -0.999 -3.340 -1.168
H -1.361 -2.924 -2.108
H 1.826 -3.491 3.074
H -1.464 5.928 0.399
C -1.626 1.538 -0.203
N 2.350 1.200 -0.520
H 2.205 -0.608 0.452
H -0.939 6.364 -2.233
C -0.524 -0.986 -0.371
H -0.778 -1.868 2.151
H 3.488 -1.638 2.958
H 2.088 -1.854 -1.154
H -3.560 0.601 -0.378
C 0.435 -3.047 0.824
H 4.252 -2.405 1.564
C -2.680 5.451 -1.318
C 0.231 0.185 -0.197
H -1.790 5.240 -3.303
H -0.529 -4.299 -1.384
C 1.702 0.203 -0.056
C -1.269 3.873 -0.126
C -0.634 -2.917 1.898
C -2.111 5.120 0.055
H 0.618 -4.111 0.615
H 4.093 1.831 -0.650
S -0.406 4.071 -1.712
C 0.045 -2.406 -0.532
O 1.652 -2.475 1.276
C 2.391 -3.300 2.157
O 3.719 1.041 -0.254
C 3.687 -2.593 2.475
H 0.937 -2.071 -2.470
H -3.181 6.419 -1.333
C -1.918 -0.796 -0.424
O -2.179 2.768 -0.137
C -1.494 5.428 -2.274
H 4.293 -3.201 3.144

Frequencies (harmonic, cm-1): 8, 20, 27, 34, 50, 64, 74, 83, 92, 106, 132, 147, 179, 189, 197, 210, 216, 225, 256, 272, 294, 302, 316, 335, 346, 352, 363, 382, 394, 420, 432, 447, 481, 497, 503, 506, 540, 584, 596, 605, 650, 677, 697, 724, 754, 787, 817, 823, 838, 844, 864, 878, 901, 916, 937, 957, 962, 965, 978, 985, 1003, 1006, 1023, 1049, 1051, 1055, 1068, 1084, 1091, 1129, 1149, 1154, 1156, 1168, 1188, 1189, 1196, 1220, 1232, 1235, 1270, 1271, 1284, 1300, 1306, 1309, 1331, 1348, 1363, 1367, 1371, 1375, 1400, 1407, 1409, 1413, 1427, 1443, 1460, 1480, 1488, 1490, 1493, 1494, 1497, 1503, 1505, 1507, 1508, 1515, 1532, 1534, 1610, 1634, 1675, 2967, 2991, 3032, 3036, 3043, 3048, 3052, 3055, 3058, 3061, 3102, 3106, 3116, 3116, 3123, 3126, 3129, 3130, 3130, 3133, 3136, 3183, 3199, 3210, 3228, 3839
Zero-point energy: 1090.6 kJ/mol
Entropy at 298.15 K (vibrations below 60 cm^-1 counted as 60): 691.0 J/(mol K)
Rotational constants (GHz): 0.434, 0.129, 0.113

CCO[C@@H](C)C(C)(C)c1ccc(O[C@H]2CCCS2)nc1/C=N/O, C17H26N2O3S:

49
CCO[C@@H](C)C(C)(C)c1ccc(O[C@H]2CCCS2)nc1/C=N/O C17H26N2O3S
C -3.011 2.132 -2.265
H -3.077 4.730 -4.247
H 1.195 -1.494 -4.054
O 2.555 -2.561 1.809
S -1.744 3.304 -2.832
H -5.101 4.743 -2.918
H 3.398 -0.212 2.059
C 1.450 -1.978 1.132
O 1.626 -1.171 -3.260
C 1.296 -0.538 1.678
C 2.602 0.246 1.476
H -5.151 2.251 -2.126
C -1.998 1.425 -0.253
H 0.331 -3.794 0.799
H -0.025 -3.002 2.334
H 1.703 -1.925 0.069
H -2.557 5.573 -2.780
C -4.247 4.214 -2.496
C 0.197 -2.828 1.283
H 1.092 0.379 3.637
N -1.056 0.906 -1.004
H -2.761 1.845 1.718
H -2.786 1.156 -2.685
O -3.054 2.029 -0.838
H 4.845 -4.918 1.361
H -4.492 2.481 -3.755
C 0.133 0.176 0.975
H 4.200 -4.293 2.884
N 0.542 -0.737 -2.486
C -1.969 1.390 1.142
C -4.345 2.708 -2.698
H 2.028 -0.229 -1.184
C -0.009 0.295 -0.416
C 4.393 -4.051 1.840
C 0.964 -0.248 -1.385
H 2.468 1.274 1.810
H 1.883 -1.196 3.632
C 1.075 -0.616 3.194
C 3.108 -3.678 1.141
C -2.948 4.636 -3.169
H 2.927 0.274 0.438
H 2.409 -4.520 1.156
H 5.100 -3.224 1.803
H 3.298 -3.422 0.092
H -0.864 0.713 2.810
C -0.899 0.758 1.733
H -4.200 4.434 -1.429
H 0.132 -1.093 3.457
H -0.659 -2.342 0.816

Frequencies (harmonic, cm-1): 17, 21, 29, 37, 47, 57, 68, 82, 93, 106, 139, 144, 158, 182, 194, 209, 213, 222, 253, 255, 281, 315, 322, 325, 348, 358, 366, 371, 397, 414, 421, 428, 473, 499, 504, 509, 552, 556, 593, 637, 652, 675, 697, 729, 756, 786, 810, 824, 831, 844, 864, 881, 902, 916, 930, 951, 958, 964, 975, 980, 990, 1003, 1011, 1048, 1055, 1061, 1068, 1083, 1092, 1128, 1138, 1155, 1159, 1168, 1188, 1189, 1202, 1213, 1233, 1250, 1271, 1276, 1286, 1303, 1309, 1310, 1333, 1348, 1367, 1368, 1373, 1381, 1397, 1404, 1407, 1410, 1422, 1444, 1464, 1480, 1487, 1490, 1492, 1496, 1500, 1505, 1506, 1506, 1509, 1520, 1529, 1535, 1610, 1634, 1674, 2989, 3028, 3030, 3043, 3048, 3049, 3050, 3055, 3058, 3062, 3106, 3115, 3116, 3124, 3125, 3126, 3128, 3128, 3133, 3133, 3137, 3142, 3176, 3211, 3230, 3838
Zero-point energy: 1090.3 kJ/mol
Entropy at 298.15 K (vibrations below 60 cm^-1 counted as 60): 694.9 J/(mol K)
Rotational constants (GHz): 0.526, 0.112, 0.101